Calculated positions (Å), relaxed molecules. Atoms in the order of the SMILES, hydrogens last

CS(=O)(=O)[C@H]1CC[C@H](c2ccco2)CC1:

Bonds of each atom but hydrogen, with their lengths:
C1: S2 1.768, H16 1.086, H17 1.087, H18 1.085
S2: C1 1.768, O3 1.436, O4 1.437, C5 1.786
O3: S2 1.436
O4: S2 1.437
C5: S2 1.786, C6 1.524, C15 1.529, H19 1.094
C6: C5 1.524, C7 1.525, H20 1.091, H21 1.093
C7: C6 1.525, C8 1.532, H22 1.094, H23 1.090
C8: C7 1.532, C9 1.487, C14 1.526, H24 1.097
C9: C8 1.487, C10 1.359, O13 1.364
C10: C9 1.359, C11 1.434, H25 1.075
C11: C10 1.434, C12 1.353, H26 1.075
C12: C11 1.353, O13 1.362, H27 1.074
O13: C9 1.364, C12 1.362
C14: C8 1.526, C15 1.524, H28 1.090, H29 1.094
C15: C5 1.529, C14 1.524, H30 1.093, H31 1.088

Double bonds: S2=O3, S2=O4
Aromatic bonds: C9:C10, C9:O13, C10:C11, C11:C12, C12:O13

Angles: C1–S2–O3 108°, C1–S2–O4 107°, C1–S2–C5 105°, O3–S2–O4 120°, O3–S2–C5 108°, O4–S2–C5 108°, S2–C5–C6 112°, S2–C5–C15 108°, C6–C5–C15 111°, C5–C6–C7 110°, C6–C7–C8 111°, C7–C8–C9 111°, C7–C8–C14 110°, C9–C8–C14 111°, C8–C9–C10 134°, C8–C9–O13 116°, C10–C9–O13 110°, C9–C10–C11 106°, C10–C11–C12 106°, C11–C12–O13 111°, C9–O13–C12 107°, C8–C14–C15 111°, C5–C15–C14 110°

atom x y z
C1 -1.734 -3.597 1.746
S2 -1.283 -3.198 0.084
O3 -0.074 -3.908 -0.228
O4 -2.451 -3.383 -0.732
C5 -0.917 -1.450 0.122
C6 0.273 -1.129 1.018
C7 0.587 0.363 0.970
C8 0.843 0.835 -0.465
C9 1.152 2.289 -0.508
C10 0.542 3.365 -1.070
C11 1.340 4.507 -0.732
C12 2.371 4.037 0.007
O13 2.275 2.687 0.157
C14 -0.353 0.497 -1.351
C15 -0.668 -0.994 -1.316
H16 -2.575 -2.979 2.048
H17 -2.031 -4.642 1.717
H18 -0.881 -3.468 2.404
H19 -1.828 -0.979 0.503
H20 0.076 -1.426 2.049
H21 1.134 -1.707 0.672
H22 -0.252 0.934 1.379
H23 1.457 0.581 1.590
H24 1.716 0.291 -0.846
H25 -0.360 3.350 -1.655
H26 1.169 5.532 -1.007
H27 3.218 4.502 0.476
H28 -0.158 0.808 -2.377
H29 -1.223 1.062 -1.004
H30 0.174 -1.562 -1.720
H31 -1.539 -1.218 -1.929

COCC(=C=O)Cc1ccc(N)cc1:

Bonds of each atom but hydrogen, with their lengths:
C1: O2 1.411, H15 1.095, H16 1.085, H17 1.095
O2: C1 1.411, C3 1.413
C3: O2 1.413, C4 1.505, H18 1.090, H19 1.095
C4: C3 1.505, C5 1.313, C7 1.517
C5: C4 1.313, O6 1.166
O6: C5 1.166
C7: C4 1.517, C8 1.506, H20 1.091, H21 1.090
C8: C7 1.506, C9 1.395, C14 1.393
C9: C8 1.395, C10 1.387, H22 1.083
C10: C9 1.387, C11 1.397, H23 1.081
C11: C10 1.397, N12 1.398, C13 1.394
N12: C11 1.398, H24 1.006, H25 1.007
C13: C11 1.394, C14 1.389, H26 1.083
C14: C8 1.393, C13 1.389, H27 1.082

Double bonds: C4=C5, C5=O6
Aromatic bonds: C8:C9, C8:C14, C9:C10, C10:C11, C11:C13, C13:C14

Angles: C1–O2–C3 113°, O2–C3–C4 113°, C3–C4–C5 120°, C3–C4–C7 119°, C5–C4–C7 121°, C4–C5–O6 179°, C4–C7–C8 112°, C7–C8–C9 121°, C7–C8–C14 121°, C9–C8–C14 118°, C8–C9–C10 121°, C9–C10–C11 120°, C10–C11–N12 121°, C10–C11–C13 119°, N12–C11–C13 121°, C11–C13–C14 121°, C8–C14–C13 121°

atom x y z
C1 -3.170 0.734 2.267
O2 -2.591 0.585 0.989
C3 -1.436 1.382 0.820
C4 -0.281 0.909 1.661
C5 0.240 1.704 2.567
O6 0.710 2.415 3.363
C7 0.258 -0.493 1.450
C8 0.760 -0.693 0.044
C9 2.025 -0.244 -0.335
C10 2.481 -0.389 -1.637
C11 1.671 -0.986 -2.606
N12 2.148 -1.188 -3.905
C13 0.403 -1.432 -2.236
C14 -0.042 -1.286 -0.928
H15 -3.434 1.779 2.458
H16 -4.070 0.128 2.281
H17 -2.492 0.396 3.057
H18 -1.176 1.288 -0.234
H19 -1.662 2.432 1.034
H20 -0.545 -1.204 1.652
H21 1.054 -0.692 2.168
H22 2.665 0.229 0.400
H23 3.471 -0.047 -1.906
H24 1.425 -1.267 -4.600
H25 2.854 -0.529 -4.190
H26 -0.236 -1.900 -2.974
H27 -1.032 -1.630 -0.659